Enthalpies of isomers, computed (gas phase, 298.15 K)

**C8H16NOP (±0.009 eV)**

{"isomer": "C=CC/N=C(\\CP(C)C)OC", "delta_h_relative_to_the_lowest_isomer_listed_ev": 0.000}
{"isomer": "C=CC/N=C(/CP(C)C)OC", "delta_h_relative_to_the_lowest_isomer_listed_ev": 0.185}

**C8H10O2 (±0.009 eV)**

{"isomer": "O=C1C=CC[C@@H]([C@H]2CO2)C1", "delta_h_relative_to_the_lowest_isomer_listed_ev": 0.000}
{"isomer": "O=C1C=CC[C@@H]([C@@H]2CO2)C1", "delta_h_relative_to_the_lowest_isomer_listed_ev": 0.025}

**C13H23N3OS (±0.03 eV)**

{"isomer": "CC[C@@]1(SCn2ccnc2CO)CCCNCC1", "delta_h_relative_to_the_lowest_isomer_listed_ev": 1.075}
{"isomer": "CS[C@@H](O)Cc1cc(NN)ccc1CCN(C)C", "delta_h_relative_to_the_lowest_isomer_listed_ev": 2.015}
{"isomer": "C[C@@]12CC[C@@H](CN)[C@H](CCO)[C@@]1(C#N)SCNC2", "delta_h_relative_to_the_lowest_isomer_listed_ev": 0.794}
{"isomer": "C(=C/C1NCCCCCN1)/N[C@@H]1CO[C@@H]2S[C@@H]2C1", "delta_h_relative_to_the_lowest_isomer_listed_ev": 2.557}
{"isomer": "O=C(N[C@@H]1CCCNCC1)N[C@H]1CC[C@@H]2S[C@@H]2C1", "delta_h_relative_to_the_lowest_isomer_listed_ev": 0.418}
{"isomer": "C1C[C@@H]2[C@@H](C1)NCN[C@@H]2C[C@]12NCO[C@H]1CCS2", "delta_h_relative_to_the_lowest_isomer_listed_ev": 1.062}
{"isomer": "CCO[C@@H]1C[C@H](N)C[C@H](CCCc2ncns2)C1", "delta_h_relative_to_the_lowest_isomer_listed_ev": 0.468}
{"isomer": "O=C(N[C@@H]1C[C@@H]2CCC[C@@H]2CN1)[C@H]1NCC[C@@H]1S", "delta_h_relative_to_the_lowest_isomer_listed_ev": 0.000}
{"isomer": "C=C[C@@H]1CC[C@@H](O)C[C@H](/C=N/[C@H]2CCNCS2)N1", "delta_h_relative_to_the_lowest_isomer_listed_ev": 2.005}
{"isomer": "O=C(NC1CCSCC1)[C@@H]1CNC[C@H]2NCC[C@@H]21", "delta_h_relative_to_the_lowest_isomer_listed_ev": 0.095}
{"isomer": "C[C@@H](c1cccs1)[C@@H]1[C@@H](N)CNC[C@@]1(N)CCO", "delta_h_relative_to_the_lowest_isomer_listed_ev": 0.981}
{"isomer": "CS[C@@]1(CCO)C[C@H](CCn2cccn2)CCN1", "delta_h_relative_to_the_lowest_isomer_listed_ev": 1.053}

**C10H8BrN (±0.02 eV)**

{"isomer": "Nc1cccc2ccc(Br)cc12", "delta_h_relative_to_the_lowest_isomer_listed_ev": 0.000}
{"isomer": "C=Cc1cc2cccc(Br)c2[nH]1", "delta_h_relative_to_the_lowest_isomer_listed_ev": 0.603}
{"isomer": "C=Cc1cccc2cc(Br)[nH]c12", "delta_h_relative_to_the_lowest_isomer_listed_ev": 0.848}

**C20H22O3S (±0.04 eV)**

{"isomer": "C[C@@H](C[C@H](O)c1c(C(=O)O)ccc2c1CCSC2)c1ccccc1", "delta_h_relative_to_the_lowest_isomer_listed_ev": 0.000}
{"isomer": "CC(C)(C)c1ccc2c(c1S(=O)(=O)c1ccc(C=O)cc1)CCC2", "delta_h_relative_to_the_lowest_isomer_listed_ev": 1.570}

**C8H12NOPS (±0.02 eV)**

{"isomer": "C[S@@](=O)C[P@@H]c1ccc(N)cc1", "delta_h_relative_to_the_lowest_isomer_listed_ev": 1.966}
{"isomer": "CSc1cccnc1P(C)(C)=O", "delta_h_relative_to_the_lowest_isomer_listed_ev": 0.000}